## Vibrations, computed (isolated molecules, harmonic)

### CP(C)/C(CC(C)(C)C)=N\O, C8H18NOP

Harmonic vibrations (cm^-1): 27, 60, 100, 130, 162, 196, 217, 239, 244, 249, 270, 283, 287, 300, 317, 317, 372, 387, 392, 418, 466, 560, 580, 686, 700, 723, 759, 843, 881, 897, 918, 928, 953, 954, 962, 974, 982, 1049, 1066, 1135, 1221, 1239, 1278, 1315, 1323, 1331, 1347, 1370, 1402, 1406, 1431, 1463, 1470, 1477, 1480, 1487, 1489, 1491, 1494, 1512, 1516, 1523, 1638, 3021, 3023, 3030, 3034, 3038, 3046, 3093, 3096, 3100, 3101, 3103, 3106, 3115, 3117, 3120, 3148, 3169, 3842
Zero-point energy: 6.880 eV
Entropy at 298.15 K (vibrations below 60 cm^-1 counted as 60): 489.7 J/(mol K)
Rotational constants (GHz): 1.406, 0.655, 0.518

### CP(C)/C(CCCl)=N/O, C5H11ClNOP

Harmonic vibrations (cm^-1): 48, 55, 94, 131, 164, 186, 200, 208, 232, 267, 311, 326, 386, 430, 453, 598, 687, 730, 742, 780, 831, 833, 886, 912, 933, 971, 1011, 1060, 1119, 1209, 1277, 1311, 1318, 1332, 1359, 1379, 1462, 1464, 1476, 1478, 1486, 1498, 1654, 3034, 3041, 3065, 3099, 3122, 3124, 3130, 3132, 3143, 3171, 3840
Zero-point energy: 4.351 eV
Entropy at 298.15 K (vibrations below 60 cm^-1 counted as 60): 452.6 J/(mol K)
Rotational constants (GHz): 1.772, 0.585, 0.488

### CP(C)/C(COC(F)(F)F)=N/O, C5H9F3NO2P

Harmonic vibrations (cm^-1): 12, 45, 72, 84, 124, 156, 172, 186, 218, 227, 252, 264, 326, 406, 427, 439, 453, 460, 531, 611, 626, 689, 694, 732, 763, 837, 886, 907, 915, 944, 974, 1018, 1110, 1188, 1197, 1272, 1277, 1314, 1317, 1332, 1358, 1420, 1462, 1466, 1474, 1484, 1498, 1654, 3037, 3040, 3065, 3121, 3122, 3128, 3145, 3152, 3841
Zero-point energy: 4.087 eV
Entropy at 298.15 K (vibrations below 60 cm^-1 counted as 60): 490.3 J/(mol K)
Rotational constants (GHz): 1.201, 0.479, 0.382

### CP(C)/C(C[S@](C)=O)=N/O, C5H12NO2PS

Harmonic vibrations (cm^-1): 34, 43, 87, 124, 155, 178, 194, 212, 218, 232, 262, 297, 327, 339, 357, 396, 411, 448, 550, 689, 693, 726, 738, 782, 835, 882, 897, 922, 938, 951, 971, 983, 1084, 1122, 1203, 1254, 1322, 1332, 1339, 1373, 1440, 1457, 1458, 1462, 1473, 1474, 1475, 1640, 3036, 3042, 3042, 3050, 3123, 3125, 3130, 3141, 3145, 3149, 3158, 3840
Zero-point energy: 4.697 eV
Entropy at 298.15 K (vibrations below 60 cm^-1 counted as 60): 476.2 J/(mol K)
Rotational constants (GHz): 1.483, 0.667, 0.519